Distorted molecules: calculated positions (Å), relaxed positions (Å), forces (eV/Å, ±0.009) and work on the way back, half of force times distance (eV); atoms in the order of the SMILES, hydrogens last

# C=C(C)[C@H](N)C(=O)NCc1ccco1

atom x y z x0 y0 z0 Fx Fy Fz work
C1 -1.21 2.16 0.58 -1.21 2.16 0.58 0.04 -0.02 0.01 0.00
C2 -0.59 1.40 1.48 -0.59 1.40 1.48 -0.13 -0.05 0.02 0.00
C3 -1.34 0.61 2.52 -1.34 0.61 2.52 0.01 -0.03 0.02 0.00
C4 0.91 1.25 1.51 0.91 1.25 1.51 0.00 -0.51 0.24 0.00
N5 1.57 2.34 0.79 1.57 2.34 0.79 0.11 -0.15 -0.09 0.00
C6 1.24 -0.10 0.87 1.24 -0.10 0.87 -0.44 -5.54 2.70 0.00
O7 1.09 -1.36 1.62 1.11 -1.15 1.49 0.88 6.93 -4.28 1.01
N8 1.64 -0.04 -0.42 1.64 -0.04 -0.42 -0.53 -0.76 1.39 0.00
C9 1.68 -1.25 -1.22 1.68 -1.25 -1.22 0.09 -0.22 -0.14 0.00
C10 0.34 -1.64 -1.73 0.34 -1.64 -1.73 -0.07 0.00 0.03 0.00
C11 -0.62 -2.47 -1.26 -0.62 -2.47 -1.26 0.02 0.00 0.01 0.00
C12 -1.73 -2.34 -2.15 -1.73 -2.34 -2.15 0.05 0.02 0.00 0.00
C13 -1.36 -1.44 -3.09 -1.36 -1.44 -3.09 0.02 -0.01 0.02 0.00
O14 -0.10 -0.99 -2.85 -0.10 -0.99 -2.85 0.01 0.05 -0.03 0.00
H15 -0.66 2.71 -0.17 -0.66 2.71 -0.17 0.00 0.01 -0.02 0.00
H16 -2.29 2.24 0.57 -2.29 2.24 0.57 0.01 0.01 0.01 0.00
H17 -1.05 -0.44 2.47 -1.05 -0.44 2.47 0.04 0.01 -0.02 0.00
H18 -2.41 0.70 2.38 -2.41 0.70 2.38 -0.01 0.02 0.00 0.00
H19 -1.08 0.96 3.52 -1.08 0.96 3.52 0.00 0.00 -0.01 0.00
H20 1.23 1.16 2.56 1.23 1.16 2.56 -0.01 0.01 0.01 0.00
H21 2.56 2.34 1.00 2.56 2.34 1.00 -0.03 0.00 0.01 0.00
H22 1.19 3.22 1.10 1.19 3.22 1.10 -0.03 -0.03 0.00 0.00
H23 1.58 0.87 -0.85 1.58 0.87 -0.85 0.01 0.16 0.06 0.00
H24 2.07 -2.05 -0.60 2.07 -2.05 -0.60 -0.03 0.05 0.05 0.00
H25 2.37 -1.09 -2.05 2.37 -1.09 -2.05 -0.01 0.03 0.00 0.00
H26 -0.54 -3.09 -0.38 -0.54 -3.09 -0.38 0.01 0.02 0.02 0.00
H27 -2.68 -2.85 -2.11 -2.68 -2.85 -2.11 -0.01 -0.01 0.00 0.00
H28 -1.85 -1.02 -3.95 -1.85 -1.02 -3.95 0.00 0.01 -0.01 0.00

Sum of the work: 1.01 eV. Energy above the relaxed shape: 1.32 eV

# C=C(CO/C=C/Cc1ccccc1)CC(=O)O

atom x y z x0 y0 z0 Fx Fy Fz work
C1 -3.90 -1.73 1.01 -4.02 -1.58 1.12 -7.80 5.78 4.88 1.17
C2 -2.72 -1.41 0.86 -2.72 -1.41 0.86 6.72 0.05 -1.74 0.00
C3 -1.94 -2.45 0.11 -1.94 -2.45 0.11 0.91 0.02 -0.27 0.00
O4 -0.76 -2.83 0.82 -0.76 -2.83 0.82 0.11 -0.07 -0.05 0.00
C5 0.43 -2.31 0.43 0.43 -2.31 0.43 -0.04 -0.02 0.01 0.00
C6 0.71 -1.51 -0.60 0.71 -1.51 -0.60 0.01 0.00 0.00 0.00
C7 2.10 -1.00 -0.85 2.10 -1.00 -0.85 0.00 0.01 0.00 0.00
C8 2.15 0.51 -0.74 2.15 0.51 -0.74 0.00 -0.01 -0.01 0.00
C9 1.62 1.31 -1.75 1.62 1.31 -1.75 0.00 0.00 0.03 0.00
C10 1.58 2.69 -1.62 1.58 2.69 -1.62 -0.01 0.02 -0.02 0.00
C11 2.08 3.30 -0.48 2.08 3.30 -0.48 0.02 -0.04 0.02 0.00
C12 2.62 2.51 0.54 2.62 2.51 0.54 -0.02 0.04 -0.02 0.00
C13 2.65 1.13 0.41 2.65 1.13 0.41 0.02 -0.04 0.02 0.00
C14 -1.98 -0.19 1.33 -1.98 -0.19 1.33 -0.34 -0.03 0.08 0.00
C15 -1.50 0.71 0.22 -1.50 0.71 0.22 -0.01 0.00 -0.03 0.00
O16 -1.76 0.59 -0.95 -1.76 0.59 -0.95 -0.02 -0.01 -0.02 0.00
O17 -0.71 1.68 0.70 -0.71 1.68 0.70 -0.02 -0.02 0.02 0.00
H18 -4.53 -2.48 0.80 -4.53 -2.48 0.80 -1.29 -3.09 -1.17 0.00
H19 -4.60 -0.83 1.63 -4.60 -0.83 1.63 1.75 -2.51 -1.67 0.00
H20 -1.69 -2.09 -0.89 -1.69 -2.09 -0.89 0.04 -0.03 -0.04 0.00
H21 -2.54 -3.35 0.01 -2.54 -3.35 0.01 0.04 0.01 0.01 0.00
H22 1.21 -2.65 1.10 1.21 -2.65 1.10 0.02 0.00 0.01 0.00
H23 -0.06 -1.15 -1.27 -0.06 -1.15 -1.27 0.00 0.00 0.00 0.00
H24 2.43 -1.29 -1.85 2.43 -1.29 -1.85 0.00 0.00 0.01 0.00
H25 2.80 -1.44 -0.13 2.80 -1.44 -0.13 0.00 0.00 0.00 0.00
H26 1.21 0.84 -2.64 1.21 0.84 -2.64 0.00 -0.01 -0.01 0.00
H27 1.17 3.29 -2.42 1.17 3.29 -2.42 0.00 0.00 0.00 0.00
H28 2.07 4.38 -0.38 2.07 4.38 -0.38 -0.01 0.01 0.00 0.00
H29 3.01 2.98 1.43 3.01 2.98 1.43 0.00 0.00 0.01 0.00
H30 3.05 0.52 1.21 3.05 0.52 1.21 -0.01 0.02 -0.02 0.00
H31 -1.11 -0.47 1.92 -1.11 -0.47 1.92 -0.03 -0.06 -0.02 0.00
H32 -2.62 0.42 1.99 -2.62 0.42 1.99 -0.05 0.00 0.01 0.00
H33 -0.34 2.16 -0.05 -0.34 2.16 -0.05 0.00 -0.01 0.00 0.00

Sum of the work: 1.17 eV. Energy above the relaxed shape: 1.29 eV